**Electron affinities of radicals, calculated (gas phase, 298.15 K, ±0.6 kcal/mol)**

| radical | anion | electron affinity (kcal/mol) |
| --- | --- | --- |
| [C]#CC(CCNC(C)=O)CNC(C)=O | [C-]#CC(CCNC(C)=O)CNC(C)=O | 84.8 |
| C#CC(CC[N]C(C)=O)CNC(C)=O | C#CC(CC[N-]C(C)=O)CNC(C)=O | 76.2 |
| C#CC(CCNC([CH2])=O)CNC(C)=O | C#CC(CCNC([CH2-])=O)CNC(C)=O | 48.1 |
| C#CC(CCNC(C)=O)C[N]C(C)=O | C#CC(CCNC(C)=O)C[N-]C(C)=O | 80.6 |
| C#CC(CCNC(C)=O)CNC([CH2])=O | C#CC(CCNC(C)=O)CNC([CH2-])=O | 53.8 |